# Enthalpies of isomers, calculated (gas phase, 298.15 K)

## C8H18P2 (±0.009 eV)

isomer	relative enthalpy (eV)
CP(C)[C@H]1CC[C@@H]1P(C)C	0.000
CP(C)[C@H]1CC[C@H]1P(C)C	0.081

## C6H9F3S (±0.02 eV)

isomer	relative enthalpy (eV)
FC(F)(F)[C@H]1CC[C@H](S)C1	0.000
FC(F)(F)[C@H]1CCC[C@@H]1S	0.027
FC(F)(F)SC1CCCC1	0.515
C=C(C)CSCC(F)(F)F	0.689
CSC/C=C/CC(F)(F)F	0.704
FC(F)(F)CSCC1CC1	1.145

## C4H4FN3 (±0.016 eV)

isomer	relative enthalpy (eV)
Cc1cnnc(F)n1	0.000
C=Cc1[nH]nnc1F	0.763

## C14H19FN2OS (±0.013 eV)

isomer	relative enthalpy (eV)
CO[C@H]1CC[C@H](F)c2cc3c(c(N)c21)C[C@H](S)NC3	0.000
CO[C@H]1CC[C@@H](F)c2cc3c(c(N)c21)C[C@H](S)NC3	0.026
CO[C@H]1CC[C@@H](F)c2cc3c(c(N)c21)C[C@@H](S)NC3	0.029
CO[C@H]1CC[C@H](F)c2cc3c(c(N)c21)C[C@@H](S)NC3	0.041

## C6H10ClF3N2O4S3 (±0.013 eV)

isomer	relative enthalpy (eV)
NS(=O)(=O)[C@H]1CS[C@](C(F)(F)F)(S(N)(=O)=O)C[C@@H]1Cl	0.000
NS(=O)(=O)[C@H]1CS[C@@](C(F)(F)F)(S(N)(=O)=O)C[C@H]1Cl	0.037
NS(=O)(=O)[C@H]1CS[C@](C(F)(F)F)(S(N)(=O)=O)C[C@H]1Cl	0.073

## C13H22N4O (±0.012 eV)

isomer	relative enthalpy (eV)
CC(C)(C/C=N\O)[C@H]1CC[C@@H]1CCc1c[nH]nn1	0.000
CC(C)(C/C=N/O)[C@H]1CC[C@@H]1CCc1c[nH]nn1	0.060
CC(C)(C/C=N/O)[C@H]1CC[C@H]1CCc1c[nH]nn1	0.151
CC(C)(C/C=N\O)[C@H]1CC[C@H]1CCc1c[nH]nn1	0.259

## C10H18OS (±0.01 eV)

isomer	relative enthalpy (eV)
C1CSC[C@H]2CCOCC[C@H]2C1	0.000
C1CSC[C@H]2CCOCC[C@@H]2C1	0.067

## C13H23NO6 (±0.013 eV)

isomer	relative enthalpy (eV)
COC(=O)[C@H]1C[C@](CCO)(C(=O)O)[C@@H](C)CN1CCO	0.000
COC(=O)[C@H]1C[C@@](CCO)(C(=O)O)[C@H](C)CN1CCO	0.029
COC(=O)[C@H]1C[C@](CCO)(C(=O)O)[C@H](C)CN1CCO	0.057
COC(=O)[C@H]1C[C@@](CCO)(C(=O)O)[C@@H](C)CN1CCO	0.108